## Tautomeric equilibria, computed (isolated molecules, 298.15 K, ±2 kJ/mol)

tautomer A: tautomer B | ΔH (A to B) (kJ/mol) | ΔG (A to B) (kJ/mol)
- CSCC(=O)OCCO: CSC=C(O)OCCO | 82.5 | 81.9
- CSCC(=O)OCCc1ccccc1: CSC=C(O)OCCc1ccccc1 | 92.6 | 90.7